Binding of pairs of molecules, computed (gas phase, best geometry found, against the relaxed molecules far apart, ±0.4 kJ/mol):

pair: energy gained on contact (kJ/mol)
- CC(=O)/C=C/P with fluorobenzene (Fc1ccccc1): 20.2
- fluoride ([F-]) with benzene (c1ccccc1): 63.0